## Computed enthalpies of isomers (isolated molecules, 298.15 K)

### C14H18N8OS (±1 kcal/mol)

| isomer | relative enthalpy (kcal/mol) |
| --- | --- |
| NN/C(=N/c1ccnnc1)[C@H]1c2nnsc2O[C@@H]2CCNCC[C@@H]21 | 65.8 |
| O=C(c1csc(/N=N/[C@]23CCNC[C@H]2CCCN3)c1)n1ncnn1 | 50.7 |
| Cn1cnc2cccc([C@](C)(CN)NCNC(=O)c3nnsn3)c21 | 0.0 |

### C7H16N2O (±0.5 kcal/mol)

| isomer | relative enthalpy (kcal/mol) |
| --- | --- |
| CCCC(=O)N(C)CCN | 13.0 |
| CCN(C)C(=O)CN(C)C | 24.7 |
| CCCNC(=O)CN(C)C | 15.2 |
| CCCC(=O)NCN(C)C | 14.6 |
| CN(C)CC(=O)CN(C)C | 44.4 |
| CCCN(C)C(=O)CCN | 11.7 |
| CC(C)CC(=O)N(C)CN | 9.3 |
| CC(C)CC(=O)NCCN | 3.3 |
| CC(C)(C)CC(=O)NCN | 0.0 |
| CCC(=O)N(C)CN(C)C | 21.7 |
| CC(C)CN(C)C(=O)CN | 11.5 |
| CN(C)CN(C)/C=C/CO | 51.2 |

### C5H7BrO2 (±0.18 kcal/mol)

| isomer | relative enthalpy (kcal/mol) |
| --- | --- |
| CC(=O)/C=C/OCBr | 0.0 |
| CC(=O)/C=C\OCBr | 2.1 |

### C11H10O4 (±0.2 kcal/mol)

| isomer | relative enthalpy (kcal/mol) |
| --- | --- |
| COC(=O)c1cccc(/C=C/C(=O)O)c1 | 0.0 |
| COC(=O)c1cccc(/C=C\C(=O)O)c1 | 5.0 |

### C11H5ClN8OS2 (±0.3 kcal/mol)

| isomer | relative enthalpy (kcal/mol) |
| --- | --- |
| N#Cc1nncc(O[C@H]2[C@@H](C#N)Sc3nnnc(Cl)c3[C@H]2S)n1 | 2.6 |
| N#Cc1nncc(O[C@@H]2[C@@H](C#N)Sc3nnnc(Cl)c3[C@H]2S)n1 | 1.8 |
| N#Cc1nncc(O[C@H]2[C@@H](C#N)Sc3nnnc(Cl)c3[C@@H]2S)n1 | 0.0 |
| N#Cc1nncc(O[C@H]2[C@H](C#N)Sc3nnnc(Cl)c3[C@H]2S)n1 | 1.0 |

### C4H6O4 (±0.18 kcal/mol)

| isomer | relative enthalpy (kcal/mol) |
| --- | --- |
| C1OOO[C@H]1[C@@H]1CO1 | 0.0 |
| C1O[C@H]1[C@H]1COOO1 | 0.8 |